**Computed bond dissociation enthalpies (gas phase, 298.15 K, machine-learned potential, ±2 kJ/mol)**

C=C(C=CN)N(C)C:

| bond | radicals formed | bond dissociation enthalpy (kJ/mol) |
| --- | --- | --- |
| C-C | C=[C]N(C)C + [CH]=CN | 475.7 |
| C-N | [CH]=CC(=C)N(C)C + [NH2] | 441.6 |
| C-N | C=[C]C=CN + C[N]C | 349.0 |
| C-N | C=C(C=CN)[N]C + [CH3] | 279.9 |
| C-H | [CH]=C(C=CN)N(C)C + [H] | 474.9 |
| C-H | C=C([C]=CN)N(C)C + [H] | 455.7 |
| C-H | C=C(C=[C]N)N(C)C + [H] | 456.2 |
| N-H | C=C(C=C[NH])N(C)C + [H] | 360.8 |
| C-H | [CH2]N(C)C(=C)C=CN + [H] | 383.9 |

FCSCC(F)(F)F:

| bond | radicals formed | bond dissociation enthalpy (kJ/mol) |
| --- | --- | --- |
| C-F | [F] + [CH2]SCC(F)(F)F | 441.9 |
| C-S | [CH2]F + FC(F)(F)C[S] | 317.3 |
| C-S | FC[S] + [CH2]C(F)(F)F | 311.7 |
| C-C | [CH2]SCF + F[C](F)F | 387.6 |
| C-F | FCSC[C](F)F + [F] | 526.4 |
| C-H | F[CH]SCC(F)(F)F + [H] | 406.1 |
| C-H | FCS[CH]C(F)(F)F + [H] | 405.1 |

CN(C)c1ccc(Oc2ccccc2)[nH]1:

| bond | radicals formed | bond dissociation enthalpy (kJ/mol) |
| --- | --- | --- |
| C-N | [CH3] + C[N]c1ccc(Oc2ccccc2)[nH]1 | 245.8 |
| C-N | C[N]C + [c]1ccc(Oc2ccccc2)[nH]1 | 423.0 |
| C-O | CN(C)c1cc[c][nH]1 + [O]c1ccccc1 | 358.1 |
| C-O | CN(C)c1ccc([O])[nH]1 + [c]1ccccc1 | 235.7 |
| C-H | [CH2]N(C)c1ccc(Oc2ccccc2)[nH]1 + [H] | 382.3 |
| C-H | CN(C)c1[c]cc(Oc2ccccc2)[nH]1 + [H] | 499.2 |
| C-H | CN(C)c1c[c]c(Oc2ccccc2)[nH]1 + [H] | 503.2 |
| C-H | CN(C)c1ccc(Oc2[c]cccc2)[nH]1 + [H] | 477.4 |
| C-H | CN(C)c1ccc(Oc2c[c]ccc2)[nH]1 + [H] | 470.7 |
| C-H | CN(C)c1ccc(Oc2cc[c]cc2)[nH]1 + [H] | 475.1 |
| N-H | CN(C)C1=CC=C(Oc2ccccc2)[N]1 + [H] | 289.0 |

COP(=O)(OC)OCCOC(C)=O:

| bond | radicals formed | bond dissociation enthalpy (kJ/mol) |
| --- | --- | --- |
| C-O | [CH3] + COP([O])(=O)OCCOC(C)=O | 386.6 |
| O-P | C[O] + CO[P](=O)OCCOC(C)=O | 472.4 |
| O-P | CO[P](=O)OC + CC(=O)OCC[O] | 483.6 |
| C-O | COP([O])(=O)OC + [CH2]COC(C)=O | 396.0 |
| C-C | [CH2]OP(=O)(OC)OC + [CH2]OC(C)=O | 384.4 |
| C-O | [CH2]COP(=O)(OC)OC + CC([O])=O | 384.5 |
| C-O | COP(=O)(OC)OCC[O] + C[C]=O | 429.8 |
| C-C | COP(=O)(OC)OCCO[C]=O + [CH3] | 405.6 |
| C-H | [CH2]OP(=O)(OC)OCCOC(C)=O + [H] | 418.5 |
| C-H | COP(=O)(OC)O[CH]COC(C)=O + [H] | 421.8 |
| C-H | COP(=O)(OC)OC[CH]OC(C)=O + [H] | 419.5 |
| C-H | [CH2]C(=O)OCCOP(=O)(OC)OC + [H] | 422.5 |